Proton affinities (computed, isolated molecules, 298.15 K, ±2 kJ/mol):

CSC[Si](C)(C)C1CCCNC1:

ion formed: atom; proton affinity (kJ/mol)
CSC[Si](C)(C)C1CCC[NH2+]C1: N; 984.0
C[SH+]C[Si](C)(C)C1CCCNC1: S; 876.6

CSCc1ccccn1:

CSCc1cccc[nH+]1: N; 957.8

CSCc1ccoc1:

C[SH+]Cc1ccoc1: S; 846.2

CSCc1nc(CNc2nccc(C(C)C(=O)O)n2)n[nH]1:

CSCc1nc(CNc2nc(C(C)C(=O)O)cc[nH+]2)n[nH]1: N; 987.7
CSCc1nc(CNc2nccc(C(C)C(=O)O)n2)[nH+][nH]1: N; 976.2
CSCc1nc(CNc2nccc(C(C)C(=O)O)[nH+]2)n[nH]1: N; 974.3
CSCc1[nH]nc(CNc2nccc(C(C)C(=O)O)n2)[nH+]1: N; 967.0
CSCc1nc(C[NH2+]c2nccc(C(C)C(=O)O)n2)n[nH]1: N; 913.1
C[SH+]Cc1nc(CNc2nccc(C(C)C(=O)O)n2)n[nH]1: S; 896.4

CSCc1ncc(P(C)C)nn1:

CSCc1ncc(P(C)C)n[nH+]1: N; 935.3
CSCc1ncc([PH+](C)C)nn1: P; 921.5
CSCc1ncc(P(C)C)[nH+]n1: N; 917.2
CSCc1nnc(P(C)C)c[nH+]1: N; 894.1
C[SH+]Cc1ncc(P(C)C)nn1: S; 852.2

CSc1[nH]cnc1CN:

CSc1[nH]c[nH+]c1CN: N; 976.4
CSc1[nH]cnc1C[NH3+]: N; 958.7

CSc1c(Br)nc(C)nc1CCO:

CSc1c(Br)nc(C)[nH+]c1CCO: N; 946.9
CSc1c(CCO)nc(C)[nH+]c1Br: N; 917.2
C[SH+]c1c(Br)nc(C)nc1CCO: S; 850.6